Computed bond strengths (gas phase, 298.15 K, ±0.5 kcal/mol)

O=C1CCC(F)CC1S:

bond: radicals formed; bond dissociation enthalpy (kcal/mol)
C-S: O=C1[CH]CC(F)CC1 + [SH] (sulfanyl radical); 66.2
C-H: O=C1CCC(F)C[C]1S + [H] (hydrogen atom); 80.2
S-H: O=C1CCC(F)CC1[S] + [H] (hydrogen atom); 88.7
C-H: O=C1[CH]CC(F)CC1S + [H] (hydrogen atom); 92.9
C-H: O=C1CC[C](F)CC1S + [H] (hydrogen atom); 99.8
C-H: O=C1C[CH]C(F)CC1S + [H] (hydrogen atom); 100.1
C-H: O=C1CCC(F)[CH]C1S + [H] (hydrogen atom); 100.6
C-F: O=C1CC[CH]CC1S + [F] (fluorine atom); 114.8

Cc1ccc(COC(=O)OCC(N)=O)cc1:

C-O: [CH2]c1ccc(C)cc1 + NC(=O)COC([O])=O; 78.3
C-O: Cc1ccc(COC([O])=O)cc1 + [CH2]C(N)=O; 85.5
C-C: [CH2]OC(=O)OCc1ccc(C)cc1 + N[C]=O; 86.8
C-H: Cc1ccc([CH]OC(=O)OCC(N)=O)cc1 + [H] (hydrogen atom); 87.8
C-H: [CH2]c1ccc(COC(=O)OCC(N)=O)cc1 + [H] (hydrogen atom); 89.5
C-H: Cc1ccc(COC(=O)O[CH]C(N)=O)cc1 + [H] (hydrogen atom); 93.2
C-O: Cc1ccc(CO[C]=O)cc1 + NC(=O)C[O]; 100.4
C-N: Cc1ccc(COC(=O)OC[C]=O)cc1 + [NH2] (amino radical); 100.7
C-C: [CH3] (methyl radical) + NC(=O)COC(=O)OCc1cc[c]cc1; 103.5
C-O: Cc1ccc(C[O])cc1 + NC(=O)CO[C]=O; 103.7
C-C: Cc1cc[c]cc1 + [CH2]OC(=O)OCC(N)=O; 104.0
C-H: Cc1[c]cc(COC(=O)OCC(N)=O)cc1 + [H] (hydrogen atom); 112.7
C-H: Cc1c[c]c(COC(=O)OCC(N)=O)cc1 + [H] (hydrogen atom); 112.7
N-H: Cc1ccc(COC(=O)OCC([NH])=O)cc1 + [H] (hydrogen atom); 114.1

CCC(Br)Br:

C-Br: CC[CH]Br + [Br] (bromine atom); 66.3
C-C: [CH2]C (ethyl radical) + Br[CH]Br; 88.7
C-C: [CH3] (methyl radical) + [CH2]C(Br)Br; 89.4
C-H: CC[C](Br)Br + [H] (hydrogen atom); 95.8
C-H: C[CH]C(Br)Br + [H] (hydrogen atom); 97.1
C-H: [CH2]CC(Br)Br + [H] (hydrogen atom); 102.1